## Computed reaction enthalpies from bond strengths (gas phase, 298.15 K, bond dissociation enthalpies in kcal/mol, machine-learned potential, ±0.5 kcal/mol)

O=[N+]([O-])c1cnoc1 + chloromethane, CCl → methane, C + O=[N+]([O-])c1conc1Cl; broken H-C in O=[N+]([O-])c1cnoc1 119.8, C-Cl in chloromethane, CCl 83.6; formed H-C in methane, C 104.7, C-Cl in O=[N+]([O-])c1conc1Cl 97.1; ΔH 203.4 - 201.8 = 1.6 kcal/mol

C=CC(S(C)=O)[Si](C)(C)C + chloromethane, CCl → CC(S(C)=O)[Si](C)(C)C + vinyl chloride, C=CCl; broken C-C in C=CC(S(C)=O)[Si](C)(C)C 95.9, C-Cl in chloromethane, CCl 83.6; formed C-C in CC(S(C)=O)[Si](C)(C)C 82.9, C-Cl in vinyl chloride, C=CCl 94.6; ΔH 179.5 - 177.5 = 2.0 kcal/mol

2-methylthiophene, Cc1cccs1 + chlorine, ClCl → Cc1ccc(Cl)s1 + hydrogen chloride, Cl; broken C-H in 2-methylthiophene, Cc1cccs1 117.6, Cl-Cl in chlorine, ClCl 57.8; formed C-Cl in Cc1ccc(Cl)s1 97.9, H-Cl in hydrogen chloride, Cl 103.0; ΔH 175.4 - 200.9 = -25.5 kcal/mol

SCC=CCl + ammonia, N → NCC=CCl + hydrogen sulfide, S; broken C-S in SCC=CCl 58.9, N-H in ammonia, N 107.2; formed C-N in NCC=CCl 69.3, S-H in hydrogen sulfide, S 90.9; ΔH 166.1 - 160.2 = 5.9 kcal/mol